Computed positions (Å) and forces (kcal/mol/Å, ±0.2), a distorted molecule. Atoms in the order of the SMILES, hydrogens last

C=CO[C@H](O)/C=C/c1ccccc1

Energy above the relaxed shape: 3.9 kcal/mol

atom x y z Fx Fy Fz
C1 -2.612 4.186 0.526 -1.8 0.7 0.5
C2 -1.357 4.071 0.097 1.2 -0.1 -0.5
O3 -0.593 2.943 0.027 -0.3 0.1 0.1
C4 -1.247 1.713 0.284 0.7 0.1 0.0
O5 -1.583 1.565 1.629 -0.9 0.1 -0.1
C6 -0.323 0.650 -0.230 -0.5 -0.3 0.3
C7 -0.139 -0.519 0.389 0.0 0.7 -0.2
C8 0.733 -1.609 -0.065 0.2 2.6 -1.0
C9 0.614 -2.862 0.543 0.7 -0.1 -0.8
C10 1.404 -3.932 0.140 0.4 -0.5 0.0
C11 2.334 -3.763 -0.879 -0.7 0.6 0.6
C12 2.470 -2.516 -1.486 0.4 1.8 -1.0
C13 1.681 -1.450 -1.082 7.2 52.2 -25.6
H14 -3.176 3.365 0.938 0.3 0.2 -0.2
H15 -3.075 5.160 0.481 0.5 -0.8 0.0
H16 -0.794 4.920 -0.263 0.0 -0.2 0.0
H17 -2.198 1.709 -0.254 -0.2 0.0 -0.1
H18 -0.762 1.532 2.128 0.7 -0.1 0.3
H19 0.165 0.885 -1.167 -0.1 0.0 0.2
H20 -0.694 -0.709 1.301 -0.2 -0.1 0.0
H21 -0.110 -2.995 1.336 -0.3 0.1 0.3
H22 1.296 -4.893 0.622 -0.1 0.3 -0.1
H23 2.954 -4.590 -1.192 0.1 -0.1 -0.2
H24 3.199 -2.376 -2.271 0.4 0.0 -0.3
H25 1.824 -0.388 -1.598 -7.5 -57.4 27.8